Distorted molecules, calculated positions (nm) and forces (kJ/mol/nm, ±9). Atoms in the order of the SMILES, hydrogens last

CN(/C=C/c1ccc(F)cc1)CS(C)(=O)=O

Energy above the relaxed shape: 38.8 kJ/mol

| atom | x (nm) | y (nm) | z (nm) | Fx (kJ/mol/nm) | Fy (kJ/mol/nm) | Fz (kJ/mol/nm) |
| --- | --- | --- | --- | --- | --- | --- |
| C1 | 0.2539 | 0.0618 | -0.1391 | -39 | -1855 | -225 |
| N2 | 0.1230 | -0.0040 | -0.1689 | 1240 | 1451 | 781 |
| C3 | 0.0182 | 0.0273 | -0.0839 | -121 | -1352 | -1591 |
| C4 | 0.0206 | 0.1063 | 0.0210 | -849 | 832 | 1404 |
| C5 | -0.0981 | 0.1392 | 0.1029 | 672 | -434 | -213 |
| C6 | -0.0813 | 0.1744 | 0.2353 | -1003 | 444 | 1115 |
| C7 | -0.1934 | 0.2011 | 0.3179 | 719 | 170 | -509 |
| C8 | -0.3183 | 0.1948 | 0.2609 | -616 | -344 | 163 |
| F9 | -0.4253 | 0.2201 | 0.3392 | 53 | 79 | -95 |
| C10 | -0.3405 | 0.1573 | 0.1286 | 1154 | 338 | 1294 |
| C11 | -0.2277 | 0.1303 | 0.0552 | -686 | -429 | -2962 |
| C12 | 0.1208 | -0.1233 | -0.2428 | 1334 | -540 | 6 |
| S13 | 0.1854 | -0.2719 | -0.1547 | -3195 | -691 | -1508 |
| C14 | 0.0712 | -0.2890 | -0.0186 | 20 | -1436 | -738 |
| O15 | 0.1639 | -0.3849 | -0.2442 | 502 | 940 | 851 |
| O16 | 0.3110 | -0.2382 | -0.1024 | 2202 | 264 | 748 |
| H17 | 0.2960 | 0.0273 | -0.0421 | -261 | 169 | -550 |
| H18 | 0.2405 | 0.1671 | -0.1367 | -221 | 877 | 10 |
| H19 | 0.3264 | 0.0355 | -0.2186 | -476 | 108 | 435 |
| H20 | -0.0738 | -0.0219 | -0.1130 | -146 | 26 | -15 |
| H21 | 0.1112 | 0.1459 | 0.0584 | 827 | 354 | 146 |
| H22 | 0.0162 | 0.1835 | 0.2781 | 440 | -37 | 112 |
| H23 | -0.1845 | 0.2322 | 0.4217 | 95 | -152 | -229 |
| H24 | -0.4379 | 0.1528 | 0.0894 | -908 | -60 | -409 |
| H25 | -0.2430 | 0.1064 | -0.0552 | 248 | 255 | 1523 |
| H26 | 0.1868 | -0.1194 | -0.3310 | -262 | 73 | 249 |
| H27 | 0.0219 | -0.1468 | -0.2726 | -958 | -319 | -355 |
| H28 | -0.0295 | -0.3060 | -0.0591 | 378 | -65 | 159 |
| H29 | 0.1079 | -0.3769 | 0.0368 | -276 | 267 | -234 |
| H30 | 0.0728 | -0.2043 | 0.0439 | 130 | 1070 | 634 |

CCC(=O)NCCC#N

Energy above the relaxed shape: 71.3 kJ/mol

| atom | x (nm) | y (nm) | z (nm) | Fx (kJ/mol/nm) | Fy (kJ/mol/nm) | Fz (kJ/mol/nm) |
| --- | --- | --- | --- | --- | --- | --- |
| C1 | 0.2244 | 0.1875 | -0.0229 | -1671 | 1268 | -2188 |
| C2 | 0.1332 | 0.1020 | -0.1162 | 573 | -1234 | 3529 |
| C3 | -0.0028 | 0.0757 | -0.0482 | 1106 | -1978 | -1002 |
| O4 | -0.0586 | 0.1555 | 0.0225 | -529 | 305 | 253 |
| N5 | -0.0551 | -0.0527 | -0.0754 | 668 | 2521 | 497 |
| C6 | -0.1766 | -0.0888 | -0.0124 | -1749 | -571 | -1443 |
| C7 | -0.1627 | -0.1225 | 0.1339 | -571 | -1731 | -155 |
| C8 | -0.0674 | -0.2355 | 0.1525 | -6534 | 7961 | -839 |
| N9 | 0.0017 | -0.3188 | 0.1632 | 6031 | -7253 | 885 |
| H10 | 0.2484 | 0.1370 | 0.0635 | 461 | -1172 | 1829 |
| H11 | 0.1694 | 0.2800 | 0.0049 | 490 | -550 | -212 |
| H12 | 0.3153 | 0.2122 | -0.0758 | 203 | 188 | -71 |
| H13 | 0.1842 | 0.0075 | -0.1386 | -247 | 115 | -26 |
| H14 | 0.1132 | 0.1498 | -0.2032 | -440 | 1516 | -2626 |
| H15 | 0.0034 | -0.1201 | -0.1188 | 268 | -346 | -172 |
| H16 | -0.2501 | -0.0053 | -0.0271 | 656 | -661 | 370 |
| H17 | -0.2179 | -0.1757 | -0.0708 | 272 | 656 | 728 |
| H18 | -0.1335 | -0.0370 | 0.1872 | 689 | 1023 | 740 |
| H19 | -0.2610 | -0.1518 | 0.1738 | 323 | -57 | -97 |

C=C(C)[C@@H]1C[C@@H]1C(=O)O

Energy above the relaxed shape: 215.0 kJ/mol

| atom | x (nm) | y (nm) | z (nm) | Fx (kJ/mol/nm) | Fy (kJ/mol/nm) | Fz (kJ/mol/nm) |
| --- | --- | --- | --- | --- | --- | --- |
| C1 | -0.2079 | 0.0521 | 0.0414 | -830 | -214 | 178 |
| C2 | -0.0925 | -0.0046 | 0.0766 | -2698 | -1130 | -1347 |
| C3 | -0.0828 | -0.1465 | 0.1240 | 269 | 106 | -2 |
| C4 | 0.0219 | 0.0676 | 0.0448 | 4405 | -468 | 9948 |
| C5 | 0.0656 | 0.1795 | -0.0217 | -548 | 2374 | -3202 |
| C6 | 0.1385 | 0.0485 | -0.0380 | 648 | -889 | -2431 |
| C7 | 0.1005 | -0.0369 | -0.1522 | 617 | 330 | -759 |
| O8 | 0.0012 | -0.0258 | -0.2195 | -144 | -84 | 49 |
| O9 | 0.1918 | -0.1344 | -0.1735 | -19 | -60 | 16 |
| H10 | -0.2122 | 0.1543 | 0.0069 | 22 | -56 | -162 |
| H11 | -0.3005 | -0.0035 | 0.0453 | -106 | 142 | 260 |
| H12 | -0.1809 | -0.1932 | 0.1294 | -1 | 84 | -17 |
| H13 | -0.0365 | -0.1513 | 0.2227 | 16 | 28 | 3 |
| H14 | -0.0201 | -0.2052 | 0.0566 | -11 | 3 | 11 |
| H15 | 0.0843 | 0.0771 | 0.1708 | -1548 | -354 | -2758 |
| H16 | 0.1230 | 0.2642 | 0.0122 | -295 | -132 | 534 |
| H17 | -0.0085 | 0.1992 | -0.0978 | 470 | 537 | -836 |
| H18 | 0.2418 | 0.0413 | -0.0080 | -238 | -196 | 492 |
| H19 | 0.1593 | -0.1848 | -0.2492 | -9 | -22 | 19 |